# Conformers, computed (gas phase, atoms numbered as in the SMILES, hydrogens last, machine-learned potential, ±0.1 kcal/mol)

## C#CC(=O)CC(C)=O

conformer,shape,ΔE (kcal/mol)
1,C2-C3-C5-C6 180°; C3-C5-C6-C7 71°,0.00
2,C2-C3-C5-C6 84°; C3-C5-C6-C7 76°,0.10
3,C2-C3-C5-C6 71°; C3-C5-C6-C7 -170°,0.52

## C#CCC(=O)CC(=O)C(=O)OC

conformer,shape,ΔE (kcal/mol)
1,C2-C3-C4-O5 139°; C3-C4-C6-C7 -145°; C4-C6-C7-O8 -127°; C6-C7-C9-O10 11°; C7-C9-O11-C12 -180°,0.00
2,C2-C3-C4-O5 -153°; C3-C4-C6-C7 53°; C4-C6-C7-O8 23°; C6-C7-C9-O10 1°; C7-C9-O11-C12 180°,0.57
3,C2-C3-C4-O5 148°; C3-C4-C6-C7 -176°; C4-C6-C7-O8 115°; C6-C7-C9-O10 -23°; C7-C9-O11-C12 180°,0.68
4,C2-C3-C4-O5 145°; C3-C4-C6-C7 -179°; C4-C6-C7-O8 115°; C6-C7-C9-O10 -20°; C7-C9-O11-C12 -180°,0.71